Torsional energies (calculated, isolated molecules, the rest relaxed at each angle, atoms numbered as in the SMILES, hydrogens last, from a machine-learned potential, ±0.1 kcal/mol)

**CC#CCN=C=N**

{"c3_c4_n5_c6_angle_degrees": -120, "relative_energy_kcal_per_mol": 1.5}
{"c3_c4_n5_c6_angle_degrees": -60, "relative_energy_kcal_per_mol": 1.0}
{"c3_c4_n5_c6_angle_degrees": 0, "relative_energy_kcal_per_mol": 0.0}
{"c3_c4_n5_c6_angle_degrees": 60, "relative_energy_kcal_per_mol": 1.0}
{"c3_c4_n5_c6_angle_degrees": 120, "relative_energy_kcal_per_mol": 1.5}
{"c3_c4_n5_c6_angle_degrees": 180, "relative_energy_kcal_per_mol": 2.2}

**C=C(c1ccccc1)[C@@H]1CO1**

{"c1_c2_c3_c4_angle_degrees": -120, "relative_energy_kcal_per_mol": 1.1}
{"c1_c2_c3_c4_angle_degrees": -60, "relative_energy_kcal_per_mol": 1.3}
{"c1_c2_c3_c4_angle_degrees": 0, "relative_energy_kcal_per_mol": 1.0}
{"c1_c2_c3_c4_angle_degrees": 60, "relative_energy_kcal_per_mol": 1.1}
{"c1_c2_c3_c4_angle_degrees": 120, "relative_energy_kcal_per_mol": 1.3}
{"c1_c2_c3_c4_angle_degrees": 180, "relative_energy_kcal_per_mol": 1.0}